## Computed conformers (isolated molecules, atoms numbered as in the SMILES, hydrogens last, machine-learned potential, ±0.4 kJ/mol)

### CC(=O)c1nnncc1[C@H](C)/C=N/O

{"conformer": "1", "shape": "C1-C2-C4-N5 17°; C8-C9-C10-C11 87°; C9-C10-C12-N13 118°; C12-N13-O14-H24 -179°", "delta_e_kj_per_mol": 0.0}
{"conformer": "2", "shape": "C1-C2-C4-N5 9°; C8-C9-C10-C11 13°; C9-C10-C12-N13 17°; C12-N13-O14-H24 180°", "delta_e_kj_per_mol": 1.1}
{"conformer": "3", "shape": "C1-C2-C4-N5 -17°; C8-C9-C10-C11 32°; C9-C10-C12-N13 114°; C12-N13-O14-H24 -179°", "delta_e_kj_per_mol": 2.0}
{"conformer": "4", "shape": "C1-C2-C4-N5 24°; C8-C9-C10-C11 75°; C9-C10-C12-N13 -11°; C12-N13-O14-H24 -180°", "delta_e_kj_per_mol": 3.0}
{"conformer": "5", "shape": "C1-C2-C4-N5 19°; C8-C9-C10-C11 90°; C9-C10-C12-N13 -105°; C12-N13-O14-H24 180°", "delta_e_kj_per_mol": 4.2}

### CC(=O)c1nnncc1[C@H](C)/C=N\O

{"conformer": "1", "shape": "C1-C2-C4-N5 20°; C8-C9-C10-C11 88°; C9-C10-C12-N13 -66°; C12-N13-O14-H24 -180°", "delta_e_kj_per_mol": 0.0}
{"conformer": "2", "shape": "C1-C2-C4-N5 -19°; C8-C9-C10-C11 -99°; C9-C10-C12-N13 -64°; C12-N13-O14-H24 -179°", "delta_e_kj_per_mol": 0.2}

### CP(C)[C@]1(Sc2cc[nH]c2)CCCCO1

{"conformer": "1", "shape": "C1-P2-C4-S5 -169°; P2-C4-S5-C6 -83°; C4-S5-C6-C7 74°; P2 on C4 equatorial; S5 on C4 axial", "delta_e_kj_per_mol": 0.0}
{"conformer": "2", "shape": "C1-P2-C4-S5 174°; P2-C4-S5-C6 58°; C4-S5-C6-C7 -108°; P2 on C4 equatorial; S5 on C4 axial", "delta_e_kj_per_mol": 2.6}
{"conformer": "3", "shape": "C1-P2-C4-S5 -71°; P2-C4-S5-C6 63°; C4-S5-C6-C7 -118°; P2 on C4 equatorial; S5 on C4 axial", "delta_e_kj_per_mol": 7.2}
{"conformer": "4", "shape": "C1-P2-C4-S5 84°; P2-C4-S5-C6 -147°; C4-S5-C6-C7 -98°; P2 on C4 equatorial; S5 on C4 axial", "delta_e_kj_per_mol": 13.2}
{"conformer": "5", "shape": "C1-P2-C4-S5 -171°; P2-C4-S5-C6 101°; C4-S5-C6-C7 162°; P2 on C4 equatorial; S5 on C4 axial", "delta_e_kj_per_mol": 14.5}

### COC[C@H]1C[C@@H]1S

{"conformer": "1", "shape": "C1-O2-C3-C4 -177°; O2-C3-C4-C5 -151°; C5-C6-S7-H17 -142°", "delta_e_kj_per_mol": 0.0}
{"conformer": "2", "shape": "C1-O2-C3-C4 -179°; O2-C3-C4-C5 -33°; C5-C6-S7-H17 75°", "delta_e_kj_per_mol": 0.8}
{"conformer": "3", "shape": "C1-O2-C3-C4 -179°; O2-C3-C4-C5 -150°; C5-C6-S7-H17 71°", "delta_e_kj_per_mol": 1.6}
{"conformer": "4", "shape": "C1-O2-C3-C4 178°; O2-C3-C4-C5 82°; C5-C6-S7-H17 74°", "delta_e_kj_per_mol": 2.3}
{"conformer": "5", "shape": "C1-O2-C3-C4 178°; O2-C3-C4-C5 81°; C5-C6-S7-H17 -143°", "delta_e_kj_per_mol": 2.4}

### N#CCC[C@](N)(O)c1ccc([N+](=O)[O-])cc1

{"conformer": "1", "shape": "C2-C3-C4-C5 177°; C3-C4-C5-N6 -62°; C4-C5-N6-H21 178°; C4-C5-O7-H23 -178°; C4-C5-C8-C9 -100°", "delta_e_kj_per_mol": 0.0}
{"conformer": "2", "shape": "C2-C3-C4-C5 79°; C3-C4-C5-N6 179°; C4-C5-N6-H21 174°; C4-C5-O7-H23 177°; C4-C5-C8-C9 -75°", "delta_e_kj_per_mol": 1.0}
{"conformer": "3", "shape": "C2-C3-C4-C5 -79°; C3-C4-C5-N6 173°; C4-C5-N6-H21 -178°; C4-C5-O7-H23 48°; C4-C5-C8-C9 104°", "delta_e_kj_per_mol": 1.2}
{"conformer": "4", "shape": "C2-C3-C4-C5 175°; C3-C4-C5-N6 60°; C4-C5-N6-H21 171°; C4-C5-O7-H23 -179°; C4-C5-C8-C9 -89°", "delta_e_kj_per_mol": 2.8}
{"conformer": "5", "shape": "C2-C3-C4-C5 57°; C3-C4-C5-N6 -77°; C4-C5-N6-H21 -55°; C4-C5-O7-H23 169°; C4-C5-C8-C9 70°", "delta_e_kj_per_mol": 4.5}

### N#Cc1ccc(N[C@H](O)C(=O)O)cc1

{"conformer": "1", "shape": "C5-C6-N7-C8 24°; C6-N7-C8-O9 -84°; N7-C8-O9-H19 -33°; N7-C8-C10-O11 -31°; C8-C10-O12-H20 -8°; hydrogen bond O12-H···O9 2.02 Å", "delta_e_kj_per_mol": 0.0}
{"conformer": "2", "shape": "C5-C6-N7-C8 -159°; C6-N7-C8-O9 -84°; N7-C8-O9-H19 -40°; N7-C8-C10-O11 2°; C8-C10-O12-H20 -179°", "delta_e_kj_per_mol": 2.1}
{"conformer": "3", "shape": "C5-C6-N7-C8 -32°; C6-N7-C8-O9 -131°; N7-C8-O9-H19 -110°; N7-C8-C10-O11 109°; C8-C10-O12-H20 177°; hydrogen bond O9-H···O11 2.05 Å", "delta_e_kj_per_mol": 5.6}
{"conformer": "4", "shape": "C5-C6-N7-C8 24°; C6-N7-C8-O9 -76°; N7-C8-O9-H19 -90°; N7-C8-C10-O11 116°; C8-C10-O12-H20 179°", "delta_e_kj_per_mol": 5.6}
{"conformer": "5", "shape": "C5-C6-N7-C8 18°; C6-N7-C8-O9 -83°; N7-C8-O9-H19 177°; N7-C8-C10-O11 -2°; C8-C10-O12-H20 -178°", "delta_e_kj_per_mol": 6.2}